# Electron affinities of radicals, computed (gas phase, 298.15 K, ±2 kJ/mol)

radical           anion              electron affinity (kJ/mol)
C=CCS[CH]C(=O)OC  C=CCS[CH-]C(=O)OC  174.5